Calculated heats of reaction (isolated molecules, 298.15 K, machine-learned potential, ±0.7 kcal/mol):

reaction: type, heat of reaction (kcal/mol), Gibbs energy of reaction (kcal/mol)
- C=Cc1ccc(Br)cc1C=C + Cl -> C=Cc1ccc(Br)cc1CCCl: addition of hydrogen chloride to the C=C bond, -13.6, -3.0
- C#CCC1COCO1 + C -> C#C + CCC1COCO1: exchange of groups with methane, 7.2, 7.0
- CC(=O)NCCO[N+](=O)[O-] + O -> CC(=O)O + NCCO[N+](=O)[O-]: hydrolysis of the C(=O)-N bond, 5.6, 4.3
- FC(F)(F)OC1OC1C1CCC1 + [H][H] -> CCC(C)C1OC1OC(F)(F)F: opening of the four-membered ring with hydrogen, -35.5, -28.1